# Computed effects of one substituent (gas phase, 298.15 K, from a machine-learned potential, ±0.6 kcal/mol)

## Bond dissociation enthalpy

| substituent | molecule | product | bond dissociation enthalpy (kcal/mol) |
| --- | --- | --- | --- |
| H | NC(=O)CC(N)O | NC(=O)CC(N)[O] + [H] | 108.1 |
| 4-methoxyphenyl | COc1ccc(C(N)(O)CC(N)=O)cc1 | COc1ccc(C(N)([O])CC(N)=O)cc1 + [H] | 108.6 |
| 4-methylphenyl | Cc1ccc(C(N)(O)CC(N)=O)cc1 | Cc1ccc(C(N)([O])CC(N)=O)cc1 + [H] | 108.9 |
| 4-fluorophenyl | NC(=O)CC(N)(O)c1ccc(F)cc1 | NC(=O)CC(N)([O])c1ccc(F)cc1 + [H] | 109.1 |
| 4-cyanophenyl | N#Cc1ccc(C(N)(O)CC(N)=O)cc1 | N#Cc1ccc(C(N)([O])CC(N)=O)cc1 + [H] | 109.7 |
| acetoxy | CC(=O)OC(N)(O)CC(N)=O | CC(=O)OC(N)([O])CC(N)=O + [H] | 110.7 |

## Deprotonation enthalpy

| substituent | molecule | product | deprotonation enthalpy (kcal/mol) |
| --- | --- | --- | --- |
| nitro | CC(=O)OCNC[N+](=O)[O-] | CC(=O)OCN[CH-][N+](=O)[O-] | 351.7 |
| formyl | CC(=O)OCNCC=O | CC(=O)OCN[CH-]C=O | 356.0 |
| acetyl | CC(=O)CNCOC(C)=O | CC(=O)[CH-]NCOC(C)=O | 359.4 |
| methylsulfonyl | CC(=O)OCNCS(C)(=O)=O | CC(=O)OCN[CH-]S(C)(=O)=O | 362.7 |
| carboxy | CC(=O)OCNCC(=O)O | CC(=O)OCN[CH-]C(=O)O | 363.7 |
| cyano | CC(=O)OCNCC#N | CC(=O)OCN[CH-]C#N | 365.6 |
| methoxycarbonyl | COC(=O)CNCOC(C)=O | COC(=O)[CH-]NCOC(C)=O | 365.8 |
| carbamoyl | CC(=O)OCNCC(N)=O | CC(=O)OCN[CH-]C(N)=O | 370.9 |